Reaction energies, computed (isolated molecules, 298.15 K, ±0.4 to 1.3 kcal/mol):

| reaction | type | ΔH (kcal/mol) |
| --- | --- | --- |
| BrC1CCC(C2CC2)C1 + [H][H] (hydrogen) ⇌ CC(C)C1CCC(Br)C1 | opening of the three-membered ring with hydrogen | -37.5 |
| BrC1CCC(C2CC2)C1 ⇌ C1=CC(C2CC2)CC1 + Br (hydrogen bromide) | loss of hydrogen bromide | 16.5 |
| CN(C)C1CC(CN)C(C(=O)c2scnc2Oc2cnn[nH]2)C1 + O[N+](=O)[O-] (nitric acid) ⇌ CN(C)C1CC(CN)C(C(=O)c2sc([N+](=O)[O-])nc2Oc2cnn[nH]2)C1 + O (water) | nitration of the aromatic ring with nitric acid | -17.8 |
| CN(C)C1CC(CN)C(C(=O)c2scnc2Oc2cnn[nH]2)C1 + ClCl (chlorine) ⇌ CN(C)C1CC(C(=O)c2scnc2Oc2cnn[nH]2)C(C(N)Cl)C1 + Cl (hydrogen chloride) | chlorination of a saturated carbon | -30.5 |
| C1CC1C1CS1 + ClCl (chlorine) ⇌ ClC1CC1C1CS1 + Cl (hydrogen chloride) | chlorination of a saturated carbon | -26.8 |
| C1CC1C1CS1 + ClCl (chlorine) ⇌ ClC1SC1C1CC1 + Cl (hydrogen chloride) | chlorination of a saturated carbon | -27.6 |
| OC1CC1 (hydroxycyclopropane) + [H][H] (hydrogen) ⇌ CC(C)O (2-propanol) | opening of the three-membered ring with hydrogen | -41.1 |
| OC1CC1 (hydroxycyclopropane) ⇌ C1=CC1 + O (water) | loss of water | 34.1 |
| CSc1cc([N+](=O)[O-])on1 + O[N+](=O)[O-] (nitric acid) ⇌ CSc1noc([N+](=O)[O-])c1[N+](=O)[O-] + O (water) | nitration of the aromatic ring with nitric acid | -15.4 |
| CSc1cc([N+](=O)[O-])on1 + ClCl (chlorine) ⇌ O=[N+]([O-])c1cc(SCCl)no1 + Cl (hydrogen chloride) | chlorination of a saturated carbon | -23.9 |
| CN(C=O)CC(N)=O + ClCl (chlorine) ⇌ CN(C=O)C(Cl)C(N)=O + Cl (hydrogen chloride) | chlorination of a saturated carbon | -26.7 |
| CN(C=O)CC(N)=O + ClCl (chlorine) ⇌ NC(=O)CN(C=O)CCl + Cl (hydrogen chloride) | chlorination of a saturated carbon | -28.7 |